Enthalpies of isomers of C11H16 (calculated, isolated molecules, 298.15 K, ±0.5 kcal/mol):

| isomer | relative enthalpy (kcal/mol) |
| --- | --- |
| CC#C[C@@H]1CCC=C[C@@H]1CC | 6.6 |
| C=CC[C@@H]1C=CCC[C@H]1C=C | 0.0 |